Computed forces (±0.009 eV/Å), one bond to hydrogen stretched or pressed. Atoms in the order of the SMILES, hydrogens last

| molecule | bond | relaxed length (Å) | length (Å) | force on H, away from its neighbour (eV/Å) | energy above the relaxed shape (eV) |
| --- | --- | --- | --- | --- | --- |
| C=CCc1cccc(/C=C/CC)c1 | C1–H14 | 1.080 | 1.296 | -4.205 | 0.557 |
| Cc1ccc(CC(=S)OCB(O)O)cc1 | C14–H27 | 1.083 | 0.953 | 6.611 | 0.376 |
| C=C/C=C(\C(=O)O)C(=O)Cc1ccccc1 | C15–H27 | 1.081 | 1.296 | -4.180 | 0.552 |
| CC(=O)N/C=C\C=C/B(O)O | C1–H14 | 1.089 | 0.958 | 6.427 | 0.369 |
| O=C[C@@H](/C=C/F)c1ccc([N+](=O)[O-])cc1 | C14–H22 | 1.078 | 1.186 | -2.866 | 0.171 |
| COC[C@@H]1O[C@@H]1c1ccc(C(F)(F)F)cc1 | C16–H27 | 1.082 | 0.951 | 6.680 | 0.382 |